# Computed conformers (isolated molecules, atoms numbered as in the SMILES, hydrogens last, ±0.1 kcal/mol)

## CC(=O)c1ccnc2nnc(NC(=O)n3cccn3)cc12

conformer	shape	relative energy (kcal/mol)
1	C1-C2-C4-C5 -20°; N10-C11-N12-C13 176°; C11-N12-C13-O14 0°; N12-C13-N15-C16 180°	0.00
2	C1-C2-C4-C5 -145°; N10-C11-N12-C13 177°; C11-N12-C13-O14 1°; N12-C13-N15-C16 -180°	0.68

## C=CO[C@H](/C=C\CCl)[S@@](C)=O

conformer	shape	relative energy (kcal/mol)
1	C1-C2-O3-C4 4°; C2-O3-C4-C5 -79°; O3-C4-C5-C6 160°; C5-C6-C7-Cl8 -104°; O3-C4-S9-C10 68°	0.00
2	C1-C2-O3-C4 -6°; C2-O3-C4-C5 -157°; O3-C4-C5-C6 161°; C5-C6-C7-Cl8 -125°; O3-C4-S9-C10 69°	0.51
3	C1-C2-O3-C4 -170°; C2-O3-C4-C5 -162°; O3-C4-C5-C6 161°; C5-C6-C7-Cl8 -121°; O3-C4-S9-C10 67°	1.10
4	C1-C2-O3-C4 170°; C2-O3-C4-C5 -74°; O3-C4-C5-C6 162°; C5-C6-C7-Cl8 -120°; O3-C4-S9-C10 67°	1.95
5	C1-C2-O3-C4 10°; C2-O3-C4-C5 -83°; O3-C4-C5-C6 -13°; C5-C6-C7-Cl8 -122°; O3-C4-S9-C10 65°	2.71

## O=C[C@H](Cl)/C=C/c1ccc(C(F)(F)F)cc1

conformer	shape	relative energy (kcal/mol)
1	O1-C2-C3-Cl4 127°; C2-C3-C5-C6 -129°; C5-C6-C7-C8 169°; C9-C10-C11-F12 -19°	0.00
2	O1-C2-C3-Cl4 -138°; C2-C3-C5-C6 112°; C5-C6-C7-C8 19°; C9-C10-C11-F12 -144°	0.03
3	O1-C2-C3-Cl4 154°; C2-C3-C5-C6 132°; C5-C6-C7-C8 16°; C9-C10-C11-F12 168°	0.69
4	O1-C2-C3-Cl4 -134°; C2-C3-C5-C6 -17°; C5-C6-C7-C8 -19°; C9-C10-C11-F12 -94°	0.83
5	O1-C2-C3-Cl4 -135°; C2-C3-C5-C6 -16°; C5-C6-C7-C8 177°; C9-C10-C11-F12 129°	0.84

## O=C[C@H](Cl)/C=C\c1ccc(C(F)(F)F)cc1

conformer	shape	relative energy (kcal/mol)
1	O1-C2-C3-Cl4 -137°; C2-C3-C5-C6 -108°; C5-C6-C7-C8 40°; C9-C10-C11-F12 -34°	0.00
2	O1-C2-C3-Cl4 -138°; C2-C3-C5-C6 -108°; C5-C6-C7-C8 41°; C9-C10-C11-F12 164°	0.02
3	O1-C2-C3-Cl4 131°; C2-C3-C5-C6 -138°; C5-C6-C7-C8 139°; C9-C10-C11-F12 -90°	0.34
4	O1-C2-C3-Cl4 130°; C2-C3-C5-C6 -139°; C5-C6-C7-C8 -41°; C9-C10-C11-F12 -44°	0.35
5	O1-C2-C3-Cl4 159°; C2-C3-C5-C6 -107°; C5-C6-C7-C8 -134°; C9-C10-C11-F12 -102°	0.80

## O=C(O)Cc1ncccc1[SiH3]

conformer	shape	relative energy (kcal/mol)
1	O1-C2-O3-H12 174°; O1-C2-C4-C5 -142°; C2-C4-C5-N6 -48°; hydrogen bond O3-H···N6 1.79 Å	0.00
2	O1-C2-O3-H12 180°; O1-C2-C4-C5 180°; C2-C4-C5-N6 0°; hydrogen bond O3-H···N6 1.70 Å	0.44
3	O1-C2-O3-H12 1°; O1-C2-C4-C5 29°; C2-C4-C5-N6 115°	0.75
4	O1-C2-O3-H12 0°; O1-C2-C4-C5 -152°; C2-C4-C5-N6 -104°	2.12
5	O1-C2-O3-H12 4°; O1-C2-C4-C5 -91°; C2-C4-C5-N6 -9°	2.51

## C[C@](CC(N)=O)(CC(F)(F)F)[C@H]1CCCCN1C#Cc1nc[nH]n1

conformer	shape	relative energy (kcal/mol)
1	C1-C2-C3-C4 -180°; C2-C3-C4-N5 -136°; C3-C4-N5-H30 4°; C1-C2-C7-C8 43°; C2-C7-C8-F9 50°; hydrogen bond N5-H···N24 2.11 Å	0.00
2	C1-C2-C3-C4 74°; C2-C3-C4-N5 150°; C3-C4-N5-H30 -175°; C1-C2-C7-C8 75°; C2-C7-C8-F9 -52°	1.45
3	C1-C2-C3-C4 -172°; C2-C3-C4-N5 160°; C3-C4-N5-H30 -20°; C1-C2-C7-C8 69°; C2-C7-C8-F9 -177°	3.00
4	C1-C2-C3-C4 -168°; C2-C3-C4-N5 -139°; C3-C4-N5-H30 177°; C1-C2-C7-C8 49°; C2-C7-C8-F9 47°; hydrogen bond N5-H···N21 2.28 Å	4.41
5	C1-C2-C3-C4 -175°; C2-C3-C4-N5 -137°; C3-C4-N5-H30 -10°; C1-C2-C7-C8 -55°; C2-C7-C8-F9 -56°	7.78